**Enthalpies of homolysis, computed (isolated molecules, 298.15 K, some bonds left out, ±1.8 kJ/mol)**

COBCCN:

bond: radicals formed, enthalpy of homolysis (kJ/mol)
C-C: [CH2]BOC + [CH2]N, 318.9
C-O: [CH3] + NCCB[O], 325.3
C-N: [CH2]CBOC + [NH2], 355.0
C-H: COBC[CH]N + [H], 382.9
C-H: COB[CH]CN + [H], 392.0
C-H: [CH2]OBCCN + [H], 410.8
N-H: COBCC[NH] + [H], 418.6
C-B: [BH]OC + [CH2]CN, 434.4
B-H: CO[B]CCN + [H], 437.4
B-O: C[O] + [BH]CCN, 587.3

COC(=O)BCP(C)C:

C-P: [CH2]BC(=O)OC + C[P]C, 282.4
C-P: COC(=O)BC[P]C + [CH3], 293.7
C-O: C[O] + CP(C)CB[C]=O, 304.3
C-H: COC(=O)B[CH]P(C)C + [H], 345.6
C-H: [CH2]P(C)CBC(=O)OC + [H], 408.3
C-B: [BH]C(=O)OC + [CH2]P(C)C, 417.2
B-H: COC(=O)[B]CP(C)C + [H], 422.5
C-B: CO[C]=O + [BH]CP(C)C, 425.7

COCBCC=O:

C-O: C[O] + [CH2]BCC=O, 318.2
C-C: [CH2]BCOC + [CH]=O, 321.1
C-H: CO[CH]BCC=O + [H], 329.2
C-O: [CH3] + [O]CBCC=O, 335.5
C-H: COCBC[C]=O + [H], 373.0
C-H: COCB[CH]C=O + [H], 380.0
C-H: [CH2]OCBCC=O + [H], 403.8
C-B: [CH2]OC + [BH]CC=O, 410.9
C-B: [BH]COC + [CH2]C=O, 412.2
B-H: COC[B]CC=O + [H], 436.4

COCB[SiH3]:

C-O: C[O] + [CH2]B[SiH3], 314.1
C-H: CO[CH]B[SiH3] + [H], 317.1
Si-H: COCB[SiH2] + [H], 336.7
B-Si: [BH]COC + [SiH3], 365.3
C-H: [CH2]OCB[SiH3] + [H], 402.4
B-H: COC[B][SiH3] + [H], 425.4

CP(C)BCBr:

C-Br: [CH2]BP(C)C + [Br], 257.2
C-P: [CH3] + C[P]BCBr, 312.7
B-P: C[P]C + [BH]CBr, 363.5
C-H: CP(C)B[CH]Br + [H], 368.9
C-H: [CH2]P(C)BCBr + [H], 383.3
C-B: [BH]P(C)C + [CH2]Br, 415.9
B-H: CP(C)[B]CBr + [H], 419.0

CS(=O)(=O)BCCF:

C-S: [CH3] + O=[S](=O)BCCF, 272.8
B-S: C[S](=O)=O + [BH]CCF, 334.5
C-C: [CH2]BS(C)(=O)=O + [CH2]F, 348.4
C-H: CS(=O)(=O)B[CH]CF + [H], 374.2
C-H: CS(=O)(=O)BC[CH]F + [H], 418.4
C-H: [CH2]S(=O)(=O)BCCF + [H], 436.2
B-H: CS(=O)(=O)[B]CCF + [H], 436.8

CS(=O)(=O)CBC1CO1:

C-S: C[S](=O)=O + [CH2]BC1CO1, 277.4
C-S: [CH3] + O=[S](=O)CBC1CO1, 300.4
C-H: CS(=O)(=O)CB[C]1CO1 + [H], 360.8
C-H: CS(=O)(=O)[CH]BC1CO1 + [H], 403.2
C-H: CS(=O)(=O)CBC1[CH]O1 + [H], 436.0
B-H: CS(=O)(=O)C[B]C1CO1 + [H], 440.5
C-B: [CH2]S(C)(=O)=O + [BH]C1CO1, 457.2
C-B: [BH]CS(C)(=O)=O + [CH]1CO1, 460.4

CS(=O)(=O)CBN:

C-S: C[S](=O)=O + [CH2]BN, 296.6
C-S: [CH3] + NBC[S](=O)=O, 300.0
C-H: CS(=O)(=O)[CH]BN + [H], 407.3
C-H: [CH2]S(=O)(=O)CBN + [H], 437.8
B-H: CS(=O)(=O)C[B]N + [H], 442.5
C-B: [CH2]S(C)(=O)=O + [BH]N, 463.0
N-H: CS(=O)(=O)CB[NH] + [H], 491.0
B-N: [BH]CS(C)(=O)=O + [NH2], 602.3